# Bond strengths (computed, gas phase, 298.15 K, some bonds left out, from a machine-learned potential, ±0.02 eV)

## CS(=O)(=O)C(C=O)CB(O)O

{"bond": "B-O", "radicals_formed": "CS(=O)(=O)C(C=O)C[B]O + hydroxyl radical, [OH]", "bond_dissociation_enthalpy_ev": 6.530}
{"bond": "O-H", "radicals_formed": "CS(=O)(=O)C(C=O)CB([O])O + hydrogen atom, [H]", "bond_dissociation_enthalpy_ev": 5.074}
{"bond": "C-H", "radicals_formed": "[CH2]S(=O)(=O)C(C=O)CB(O)O + hydrogen atom, [H]", "bond_dissociation_enthalpy_ev": 4.552}
{"bond": "C-B", "radicals_formed": "[CH2]C(C=O)S(C)(=O)=O + O[B]O", "bond_dissociation_enthalpy_ev": 4.544}
{"bond": "C-H", "radicals_formed": "CS(=O)(=O)C([CH]B(O)O)C=O + hydrogen atom, [H]", "bond_dissociation_enthalpy_ev": 4.130}
{"bond": "C-H", "radicals_formed": "CS(=O)(=O)C([C]=O)CB(O)O + hydrogen atom, [H]", "bond_dissociation_enthalpy_ev": 3.987}
{"bond": "C-H", "radicals_formed": "CS(=O)(=O)[C](C=O)CB(O)O + hydrogen atom, [H]", "bond_dissociation_enthalpy_ev": 3.879}
{"bond": "C-C", "radicals_formed": "CS(=O)(=O)[CH]C=O + [CH2]B(O)O", "bond_dissociation_enthalpy_ev": 3.695}
{"bond": "C-C", "radicals_formed": "CS(=O)(=O)[CH]CB(O)O + formyl radical, [CH]=O", "bond_dissociation_enthalpy_ev": 3.343}
{"bond": "C-S", "radicals_formed": "methyl radical, [CH3] + O=CC(CB(O)O)[S](=O)=O", "bond_dissociation_enthalpy_ev": 3.164}
{"bond": "C-S", "radicals_formed": "C[S](=O)=O + O=C[CH]CB(O)O", "bond_dissociation_enthalpy_ev": 2.451}

## CC(C)(C)C=CC=CS(C)(=O)=O

{"bond": "C-C", "radicals_formed": "[CH]=CC(C)(C)C + [CH]=CS(C)(=O)=O", "bond_dissociation_enthalpy_ev": 5.107}
{"bond": "C-H", "radicals_formed": "CC(C)(C)C=CC=[C]S(C)(=O)=O + hydrogen atom, [H]", "bond_dissociation_enthalpy_ev": 4.867}
{"bond": "C-H", "radicals_formed": "CC(C)(C)[C]=CC=CS(C)(=O)=O + hydrogen atom, [H]", "bond_dissociation_enthalpy_ev": 4.728}
{"bond": "C-H", "radicals_formed": "[CH2]S(=O)(=O)C=CC=CC(C)(C)C + hydrogen atom, [H]", "bond_dissociation_enthalpy_ev": 4.501}
{"bond": "C-H", "radicals_formed": "CC(C)(C)C=C[C]=CS(C)(=O)=O + hydrogen atom, [H]", "bond_dissociation_enthalpy_ev": 4.470}
{"bond": "C-H", "radicals_formed": "[CH2]C(C)(C)C=CC=CS(C)(=O)=O + hydrogen atom, [H]", "bond_dissociation_enthalpy_ev": 4.435}
{"bond": "C-H", "radicals_formed": "CC(C)(C)C=[C]C=CS(C)(=O)=O + hydrogen atom, [H]", "bond_dissociation_enthalpy_ev": 4.387}
{"bond": "C-C", "radicals_formed": "tert-butyl radical, C[C](C)C + [CH]=CC=CS(C)(=O)=O", "bond_dissociation_enthalpy_ev": 4.350}
{"bond": "C-S", "radicals_formed": "[CH]=CC=CC(C)(C)C + C[S](=O)=O", "bond_dissociation_enthalpy_ev": 3.593}
{"bond": "C-S", "radicals_formed": "CC(C)(C)C=CC=C[S](=O)=O + methyl radical, [CH3]", "bond_dissociation_enthalpy_ev": 3.105}
{"bond": "C-C", "radicals_formed": "methyl radical, [CH3] + C[C](C)C=CC=CS(C)(=O)=O", "bond_dissociation_enthalpy_ev": 2.925}

## OCCc1cccc(O)c1

{"bond": "C-H", "radicals_formed": "OCCc1[c]ccc(O)c1 + hydrogen atom, [H]", "bond_dissociation_enthalpy_ev": 4.928}
{"bond": "C-H", "radicals_formed": "OCCc1cc[c]c(O)c1 + hydrogen atom, [H]", "bond_dissociation_enthalpy_ev": 4.925}
{"bond": "C-H", "radicals_formed": "OCCc1[c]c(O)ccc1 + hydrogen atom, [H]", "bond_dissociation_enthalpy_ev": 4.914}
{"bond": "C-H", "radicals_formed": "OCCc1c[c]cc(O)c1 + hydrogen atom, [H]", "bond_dissociation_enthalpy_ev": 4.885}
{"bond": "C-O", "radicals_formed": "OCCc1c[c]ccc1 + hydroxyl radical, [OH]", "bond_dissociation_enthalpy_ev": 4.835}
{"bond": "O-H", "radicals_formed": "[O]CCc1cccc(O)c1 + hydrogen atom, [H]", "bond_dissociation_enthalpy_ev": 4.597}
{"bond": "C-C", "radicals_formed": "[CH2]CO + Oc1c[c]ccc1", "bond_dissociation_enthalpy_ev": 4.519}
{"bond": "C-O", "radicals_formed": "hydroxyl radical, [OH] + [CH2]Cc1cccc(O)c1", "bond_dissociation_enthalpy_ev": 4.147}
{"bond": "C-H", "radicals_formed": "O[CH]Cc1cccc(O)c1 + hydrogen atom, [H]", "bond_dissociation_enthalpy_ev": 4.137}
{"bond": "C-H", "radicals_formed": "OC[CH]c1cccc(O)c1 + hydrogen atom, [H]", "bond_dissociation_enthalpy_ev": 3.885}
{"bond": "O-H", "radicals_formed": "[O]c1cccc(CCO)c1 + hydrogen atom, [H]", "bond_dissociation_enthalpy_ev": 3.817}
{"bond": "C-C", "radicals_formed": "[CH2]O + [CH2]c1cccc(O)c1", "bond_dissociation_enthalpy_ev": 3.282}

## CP(C)(=O)C1CCCC(C=O)C1

{"bond": "C-H", "radicals_formed": "[CH2]P(C)(=O)C1CCCC(C=O)C1 + hydrogen atom, [H]", "bond_dissociation_enthalpy_ev": 4.454}
{"bond": "C-H", "radicals_formed": "CP(C)(=O)C1[CH]CCC(C=O)C1 + hydrogen atom, [H]", "bond_dissociation_enthalpy_ev": 4.329}
{"bond": "C-H", "radicals_formed": "CP(C)(=O)C1CC[CH]C(C=O)C1 + hydrogen atom, [H]", "bond_dissociation_enthalpy_ev": 4.301}
{"bond": "C-H", "radicals_formed": "CP(C)(=O)C1C[CH]CC(C=O)C1 + hydrogen atom, [H]", "bond_dissociation_enthalpy_ev": 4.294}
{"bond": "C-H", "radicals_formed": "CP(C)(=O)C1[CH]C(C=O)CCC1 + hydrogen atom, [H]", "bond_dissociation_enthalpy_ev": 4.244}
{"bond": "C-H", "radicals_formed": "CP(C)(=O)[C]1CCCC(C=O)C1 + hydrogen atom, [H]", "bond_dissociation_enthalpy_ev": 4.152}
{"bond": "C-H", "radicals_formed": "CP(C)(=O)C1CCCC([C]=O)C1 + hydrogen atom, [H]", "bond_dissociation_enthalpy_ev": 3.872}
{"bond": "C-H", "radicals_formed": "CP(C)(=O)C1CCC[C](C=O)C1 + hydrogen atom, [H]", "bond_dissociation_enthalpy_ev": 3.767}
{"bond": "C-P", "radicals_formed": "methyl radical, [CH3] + C[P](=O)C1CCCC(C=O)C1", "bond_dissociation_enthalpy_ev": 3.752}
{"bond": "C-P", "radicals_formed": "C[P](C)=O + O=CC1C[CH]CCC1", "bond_dissociation_enthalpy_ev": 3.636}
{"bond": "C-C", "radicals_formed": "CP(C)(=O)C1C[CH]CCC1 + formyl radical, [CH]=O", "bond_dissociation_enthalpy_ev": 3.612}

## NC(=O)CNCF

{"bond": "N-H", "radicals_formed": "[NH]C(=O)CNCF + hydrogen atom, [H]", "bond_dissociation_enthalpy_ev": 4.884}
{"bond": "C-F", "radicals_formed": "[CH2]NCC(N)=O + fluorine atom, [F]", "bond_dissociation_enthalpy_ev": 4.856}
{"bond": "C-N", "radicals_formed": "amino radical, [NH2] + O=[C]CNCF", "bond_dissociation_enthalpy_ev": 4.344}
{"bond": "C-H", "radicals_formed": "NC(=O)CN[CH]F + hydrogen atom, [H]", "bond_dissociation_enthalpy_ev": 4.306}
{"bond": "N-H", "radicals_formed": "NC(=O)C[N]CF + hydrogen atom, [H]", "bond_dissociation_enthalpy_ev": 4.262}
{"bond": "C-N", "radicals_formed": "[NH]CC(N)=O + [CH2]F", "bond_dissociation_enthalpy_ev": 3.916}
{"bond": "C-H", "radicals_formed": "NC(=O)[CH]NCF + hydrogen atom, [H]", "bond_dissociation_enthalpy_ev": 3.831}
{"bond": "C-N", "radicals_formed": "[CH2]C(N)=O + [NH]CF", "bond_dissociation_enthalpy_ev": 3.601}
{"bond": "C-C", "radicals_formed": "N[C]=O + [CH2]NCF", "bond_dissociation_enthalpy_ev": 3.554}

## O=C(O)c1c[nH]c(Br)n1

{"bond": "C-H", "radicals_formed": "O=C(O)c1[c][nH]c(Br)n1 + hydrogen atom, [H]", "bond_dissociation_enthalpy_ev": 5.319}
{"bond": "C-C", "radicals_formed": "O=[C]O + Brc1n[c]c[nH]1", "bond_dissociation_enthalpy_ev": 4.886}
{"bond": "O-H", "radicals_formed": "[O]C(=O)c1c[nH]c(Br)n1 + hydrogen atom, [H]", "bond_dissociation_enthalpy_ev": 4.834}
{"bond": "C-O", "radicals_formed": "O=[C]c1c[nH]c(Br)n1 + hydroxyl radical, [OH]", "bond_dissociation_enthalpy_ev": 4.801}
{"bond": "N-H", "radicals_formed": "O=C(O)C1=C[N]C(Br)=N1 + hydrogen atom, [H]", "bond_dissociation_enthalpy_ev": 4.166}
{"bond": "C-Br", "radicals_formed": "O=C(O)c1c[nH][c]n1 + bromine atom, [Br]", "bond_dissociation_enthalpy_ev": 3.645}

## [N-]=[N+]=CCCCCC(=O)O

{"bond": "O-H", "radicals_formed": "[N-]=[N+]=CCCCCC([O])=O + hydrogen atom, [H]", "bond_dissociation_enthalpy_ev": 4.758}
{"bond": "C-O", "radicals_formed": "[N-]=[N+]=CCCCC[C]=O + hydroxyl radical, [OH]", "bond_dissociation_enthalpy_ev": 4.751}
{"bond": "C-H", "radicals_formed": "[N-]=[N+]=CC[CH]CCC(=O)O + hydrogen atom, [H]", "bond_dissociation_enthalpy_ev": 4.320}
{"bond": "C-H", "radicals_formed": "[N-]=[N+]=CCC[CH]CC(=O)O + hydrogen atom, [H]", "bond_dissociation_enthalpy_ev": 4.278}
{"bond": "C-H", "radicals_formed": "[N-]=[N+]=[C]CCCCC(=O)O + hydrogen atom, [H]", "bond_dissociation_enthalpy_ev": 4.136}
{"bond": "C-H", "radicals_formed": "[N-]=[N+]=CCCC[CH]C(=O)O + hydrogen atom, [H]", "bond_dissociation_enthalpy_ev": 4.042}
{"bond": "C-C", "radicals_formed": "[CH2]CCCC=[N+]=[N-] + O=[C]O", "bond_dissociation_enthalpy_ev": 4.033}
{"bond": "C-C", "radicals_formed": "[CH2]CC=[N+]=[N-] + [CH2]CC(=O)O", "bond_dissociation_enthalpy_ev": 3.899}
{"bond": "C-C", "radicals_formed": "[CH2]CCC=[N+]=[N-] + [CH2]C(=O)O", "bond_dissociation_enthalpy_ev": 3.734}
{"bond": "C-C", "radicals_formed": "[CH]=[N+]=[N-] + [CH2]CCCC(=O)O", "bond_dissociation_enthalpy_ev": 3.728}
{"bond": "C-H", "radicals_formed": "[N-]=[N+]=C[CH]CCCC(=O)O + hydrogen atom, [H]", "bond_dissociation_enthalpy_ev": 3.194}
{"bond": "C-C", "radicals_formed": "[CH2]C=[N+]=[N-] + [CH2]CCC(=O)O", "bond_dissociation_enthalpy_ev": 3.090}

## C#Cc1nc(S(C)(=O)=O)co1

{"bond": "C-C", "radicals_formed": "[C]#C + CS(=O)(=O)c1co[c]n1", "bond_dissociation_enthalpy_ev": 6.148}
{"bond": "C-H", "radicals_formed": "[C]#Cc1nc(S(C)(=O)=O)co1 + hydrogen atom, [H]", "bond_dissociation_enthalpy_ev": 5.751}
{"bond": "C-H", "radicals_formed": "C#Cc1nc(S(C)(=O)=O)[c]o1 + hydrogen atom, [H]", "bond_dissociation_enthalpy_ev": 5.349}
{"bond": "C-H", "radicals_formed": "C#Cc1nc(S([CH2])(=O)=O)co1 + hydrogen atom, [H]", "bond_dissociation_enthalpy_ev": 4.552}
{"bond": "C-S", "radicals_formed": "C#Cc1n[c]co1 + C[S](=O)=O", "bond_dissociation_enthalpy_ev": 3.620}